## Calculated deprotonation enthalpies (isolated molecules, 298.15 K, from a machine-learned potential, ±1.8 kJ/mol)

### C#CN1CCN=N1

ion formed	atom	deprotonation enthalpy (kJ/mol)
[C-]#CN1CCN=N1	C	1550.4

### CO[SiH2]CC(C)=O

ion formed	atom	deprotonation enthalpy (kJ/mol)
CO[SiH2][CH-]C(C)=O	C	1470.8
[CH2-]C(=O)C[SiH2]OC	C	1521.0